A relaxed molecule: calculated positions (Å); atoms in the order of the SMILES, hydrogens last

# O=C(CCC(=O)C(F)(F)F)C(F)F

atom	x (Å)	y (Å)	z (Å)
O1	1.560	-0.879	-0.592
C2	0.565	-0.727	-1.257
C3	-0.492	0.307	-0.971
C4	-0.204	1.059	0.310
C5	-0.357	0.173	1.517
O6	-0.820	-0.935	1.504
C7	0.105	0.794	2.852
F8	-0.527	1.959	3.051
F9	-0.142	0.004	3.878
F10	1.415	1.046	2.811
C11	0.352	-1.601	-2.492
F12	-0.849	-2.218	-2.412
F13	0.328	-0.802	-3.588
H14	-1.458	-0.198	-0.931
H15	-0.530	0.988	-1.825
H16	0.805	1.473	0.314
H17	-0.890	1.901	0.429
H18	1.140	-2.342	-2.600

Bonds of each atom but hydrogen, with their lengths:
O1: C2 1.206
C2: O1 1.206, C3 1.506, C11 1.528
C3: C2 1.506, C4 1.513, H14 1.091, H15 1.093
C4: C3 1.513, C5 1.505, H16 1.091, H17 1.093
C5: C4 1.505, O6 1.201, C7 1.543
O6: C5 1.201
C7: C5 1.543, F8 1.340, F9 1.318, F10 1.335
F8: C7 1.340
F9: C7 1.318
F10: C7 1.335
C11: C2 1.528, F12 1.353, F13 1.357, H18 1.087
F12: C11 1.353
F13: C11 1.357

Double bonds: O1=C2, C5=O6

Angles: O1–C2–C3 124°, O1–C2–C11 119°, C3–C2–C11 117°, C2–C3–C4 112°, C3–C4–C5 112°, C4–C5–O6 125°, C4–C5–C7 115°, O6–C5–C7 120°, C5–C7–F8 110°, C5–C7–F9 112°, C5–C7–F10 110°, F8–C7–F9 108°, F8–C7–F10 108°, F9–C7–F10 109°, C2–C11–F12 110°, C2–C11–F13 109°, F12–C11–F13 108°